**Computed enthalpies of isomers (isolated molecules, 298.15 K)**

C11H12O2 (±0.6 kcal/mol)

{"isomer": "C/C=C/c1cccc(C(=O)OC)c1", "enthalpy_above_the_lowest_of_these_kcal_per_mol": 0.0}
{"isomer": "C=Cc1cccc(COC(C)=O)c1", "enthalpy_above_the_lowest_of_these_kcal_per_mol": 1.4}
{"isomer": "O=CC[C@H](C=O)Cc1ccccc1", "enthalpy_above_the_lowest_of_these_kcal_per_mol": 9.0}
{"isomer": "O=C(OCC1CC1)c1ccccc1", "enthalpy_above_the_lowest_of_these_kcal_per_mol": 10.4}

C3HCl2NO (±0.3 kcal/mol)

{"isomer": "Clc1coc(Cl)n1", "enthalpy_above_the_lowest_of_these_kcal_per_mol": 0.0}
{"isomer": "Clc1cc(Cl)on1", "enthalpy_above_the_lowest_of_these_kcal_per_mol": 22.7}
{"isomer": "Clc1conc1Cl", "enthalpy_above_the_lowest_of_these_kcal_per_mol": 24.9}

C12H26N4S (±0.3 kcal/mol)

{"isomer": "CN(C)[C@]12CCNC[C@@H](NN)C[C@H]1CCCS2", "enthalpy_above_the_lowest_of_these_kcal_per_mol": 0.0}
{"isomer": "CN(C)[C@]12CCNC[C@H](NN)C[C@@H]1CCCS2", "enthalpy_above_the_lowest_of_these_kcal_per_mol": 0.8}
{"isomer": "CN(C)[C@]12CCNC[C@@H](NN)C[C@@H]1CCCS2", "enthalpy_above_the_lowest_of_these_kcal_per_mol": 1.8}
{"isomer": "CN(C)[C@]12CCNC[C@H](NN)C[C@H]1CCCS2", "enthalpy_above_the_lowest_of_these_kcal_per_mol": 2.3}

C14H14N4 (±0.3 kcal/mol)

{"isomer": "C(=C\\c1nncc2c1CCCC2)/c1cccnn1", "enthalpy_above_the_lowest_of_these_kcal_per_mol": 0.0}
{"isomer": "C(=C/c1nncc2c1CCCC2)/c1cccnn1", "enthalpy_above_the_lowest_of_these_kcal_per_mol": 3.7}